Reaction enthalpies from bond strengths, computed (isolated molecules, 298.15 K, bond dissociation enthalpies in kcal/mol, from a machine-learned potential, ±0.5 kcal/mol)

C#Cn1ccc(Cl)c1 + chloromethane, CCl → CC#Cn1ccc(Cl)c1 + hydrogen chloride, Cl
Broken: C-H in C#Cn1ccc(Cl)c1 124.1, C-Cl in chloromethane, CCl 83.6
Formed: C-C in CC#Cn1ccc(Cl)c1 116.6, H-Cl in hydrogen chloride, Cl 103.0
ΔH = 207.7 - 219.6 = -11.9 kcal/mol

O=Cc1cc(Br)[nH]n1 + ammonia, N → NC(=O)c1cc(Br)[nH]n1 + hydrogen, [H][H]
Broken: C-H in O=Cc1cc(Br)[nH]n1 92.3, N-H in ammonia, N 107.2
Formed: C-N in NC(=O)c1cc(Br)[nH]n1 102.5, H-H in hydrogen, [H][H] 104.1
ΔH = 199.5 - 206.6 = -7.1 kcal/mol

NC(=O)C(C=O)Cc1cccs1 + ammonia, N → NC(C=O)Cc1cccs1 + formamide, NC=O
Broken: C-C in NC(=O)C(C=O)Cc1cccs1 78.3, N-H in ammonia, N 107.2
Formed: C-N in NC(C=O)Cc1cccs1 78.1, C-H in formamide, NC=O 93.8
ΔH = 185.5 - 171.9 = 13.6 kcal/mol